# Calculated electron affinities of radicals (isolated molecules, 298.15 K, machine-learned potential, ±0.5 kcal/mol)

radical                        anion                           electron affinity (kcal/mol)
[O]NC1CCCCC1                   [O-]NC1CCCCC1                   10.7
O[N]C1CCCCC1                   O[N-]C1CCCCC1                   7.5
CCC#C[CH]C(C)=O                CCC#C[CH-]C(C)=O                43.4
[CH2]C(=O)CC#CCC               [CH2-]C(=O)CC#CCC               44.7
[CH2]C(=O)CCOP(=O)(OC)OC       [CH2-]C(=O)CCOP(=O)(OC)OC       53.5
[CH2]C(=O)OCC(=O)CC(O)[SiH3]   [CH2-]C(=O)OCC(=O)CC(O)[SiH3]   61.9
CC(=O)O[CH]C(=O)CC(O)[SiH3]    CC(=O)O[CH-]C(=O)CC(O)[SiH3]    57.6
CC(=O)OCC(=O)[CH]C(O)[SiH3]    CC(=O)OCC(=O)[CH-]C(O)[SiH3]    57.4
CC(=O)OCC(=O)CC([O])[SiH3]     CC(=O)OCC(=O)CC([O-])[SiH3]     60.0
[NH]C(=O)CNC(=O)NCC(N)=O       [NH-]C(=O)CNC(=O)NCC(N)=O       86.7
NC(=O)[CH]NC(=O)NCC(N)=O       NC(=O)[CH-]NC(=O)NCC(N)=O       43.9
NC(=O)C[N]C(=O)NCC(N)=O        NC(=O)C[N-]C(=O)NCC(N)=O        78.5
C=C(C)C[N]C(=O)CBr             C=C(C)C[N-]C(=O)CBr             73.0
C=C(C)CNC(=O)[CH]Br            C=C(C)CNC(=O)[CH-]Br            44.8
[CH2]C(=O)OC1CN(C(C)(C)C)CCO1  [CH2-]C(=O)OC1CN(C(C)(C)C)CCO1  43.5